A distorted molecule: computed positions (Å) and forces (eV/Å, ±0.009); atoms in the order of the SMILES, hydrogens last

CCNC(=O)NC1CCC1

Energy above the relaxed shape: 1.958 eV

Positions:
C1 -1.000 2.664 2.698
C2 0.071 2.893 1.514
N3 -0.238 2.030 0.425
C4 0.192 0.643 0.482
O5 0.823 0.342 1.407
N6 -0.375 -0.100 -0.500
C7 0.118 -1.426 -0.606
C8 1.415 -1.768 -1.464
C9 0.752 -3.124 -1.939
C10 -0.668 -2.349 -1.617
H11 -0.962 1.737 3.022
H12 -0.715 3.363 3.508
H13 -1.998 2.928 2.389
H14 -0.028 3.815 1.209
H15 1.063 2.644 1.859
H16 -1.119 2.144 -0.183
H17 -0.651 0.361 -1.382
H18 0.250 -1.804 0.363
H19 1.487 -1.061 -2.277
H20 2.351 -1.871 -0.921
H21 0.939 -3.348 -3.010
H22 0.999 -3.799 -1.287
H23 -1.039 -1.772 -2.491
H24 -1.424 -3.078 -1.151

Forces:
C1 1.855 5.280 -1.720
C2 -2.120 -4.924 2.858
N3 -1.239 -2.162 -3.345
C4 -3.951 5.693 -1.980
O5 3.175 -2.813 3.169
N6 0.124 -0.256 -1.050
C7 0.362 -1.064 -3.362
C8 -0.657 -0.433 0.601
C9 -2.148 6.748 -3.986
C10 0.685 -2.333 1.442
H11 0.200 -4.468 1.523
H12 -0.260 -0.412 -0.152
H13 -0.275 0.058 -0.345
H14 -0.062 4.894 -1.506
H15 0.175 0.150 0.107
H16 2.003 0.266 1.771
H17 0.459 -0.327 1.063
H18 -0.159 -0.780 1.259
H19 0.210 0.188 -0.246
H20 0.084 0.254 -0.053
H21 -0.148 -0.261 0.941
H22 0.890 -4.240 3.350
H23 0.166 -0.531 0.588
H24 0.628 1.474 -0.925